# Effects of one substituent (calculated, isolated molecules, 298.15 K, from a machine-learned potential, ±0.02 eV)

## Addition of acetylene to the azide with C#C

substituent	molecule	product	reaction enthalpy (eV)
chloromethyl	[N-]=[N+]=NCCCl	ClCCn1ccnn1	-2.868
4-pyridyl	[N-]=[N+]=NCc1ccncc1	c1cc(Cn2ccnn2)ccn1	-2.878
acetyl	CC(=O)CN=[N+]=[N-]	CC(=O)Cn1ccnn1	-2.867
cyclopropyl	[N-]=[N+]=NCC1CC1	c1cn(CC2CC2)nn1	-2.859
methylthio	CSCN=[N+]=[N-]	CSCn1ccnn1	-2.850
carbamoyl	[N-]=[N+]=NCC(N)=O	NC(=O)Cn1ccnn1	-2.876
chloro	[N-]=[N+]=NCCl	ClCn1ccnn1	-2.768
methylsulfinyl	CS(=O)CN=[N+]=[N-]	CS(=O)Cn1ccnn1	-2.881

## Bond dissociation enthalpy

substituent	molecule	product	bond dissociation enthalpy (eV)
ethyl	CCCCC(C)C(=O)OC	CCCC[CH]C(=O)OC + [CH3]	3.603
benzyl	COC(=O)C(C)CCCc1ccccc1	COC(=O)[CH]CCCc1ccccc1 + [CH3]	3.573
formyl	COC(=O)C(C)CCC=O	COC(=O)[CH]CCC=O + [CH3]	3.586
chloro	COC(=O)C(C)CCCl	COC(=O)[CH]CCCl + [CH3]	3.648
methylthio	COC(=O)C(C)CCSC	COC(=O)[CH]CCSC + [CH3]	3.621
methylsulfonyl	COC(=O)C(C)CCS(C)(=O)=O	COC(=O)[CH]CCS(C)(=O)=O + [CH3]	3.658
hydroxymethyl	COC(=O)C(C)CCCO	COC(=O)[CH]CCCO + [CH3]	3.547
acetamido	COC(=O)C(C)CCNC(C)=O	COC(=O)[CH]CCNC(C)=O + [CH3]	3.589

## Proton affinity

substituent	molecule	product	proton affinity (eV)
methoxycarbonyl	CNC(=O)OCC(=O)OC	CNC(=O)[OH+]CC(=O)OC	8.256
ethyl	CCCOC(=O)NC	CCC[OH+]C(=O)NC	8.009
methylsulfonyl	CNC(=O)OCS(C)(=O)=O	CNC(=O)[OH+]CS(C)(=O)=O	7.759
ethynyl	C#CCOC(=O)NC	C#CC[OH+]C(=O)NC	7.828
H	CNC(=O)OC	CNC(=O)[OH+]C	7.806
tert-butyl	CNC(=O)OCC(C)(C)C	CNC(=O)[OH+]CC(C)(C)C	8.081
hydroxymethyl	CNC(=O)OCCO	CNC(=O)[OH+]CCO	8.181
methyl	CCOC(=O)NC	CC[OH+]C(=O)NC	7.950